# Geometry and vibrations (calculated, gas phase, Å, at the energy minimum)

## CC(C)(C)CCCS(C)(=O)=O, C8H18O2S

29
CC(C)(C)CCCS(C)(=O)=O C8H18O2S
C -0.203 -2.587 -0.845
C 0.976 -1.817 -0.253
C 1.121 -2.162 1.228
C 2.253 -2.225 -0.985
C 0.790 -0.305 -0.444
C -0.440 0.303 0.219
C -0.501 1.802 -0.046
S -1.939 2.501 0.726
C -1.836 4.216 0.316
O -3.101 1.962 0.080
O -1.789 2.376 2.148
H -0.023 -3.661 -0.779
H -0.344 -2.334 -1.897
H -1.132 -2.374 -0.316
H 1.336 -3.225 1.347
H 0.211 -1.946 1.786
H 1.940 -1.601 1.681
H 2.180 -1.998 -2.050
H 2.433 -3.295 -0.880
H 3.118 -1.695 -0.584
H 0.751 -0.099 -1.519
H 1.684 0.201 -0.064
H -0.419 0.140 1.297
H -1.352 -0.155 -0.163
H -0.576 2.016 -1.113
H 0.366 2.317 0.369
H -2.706 4.681 0.774
H -1.872 4.331 -0.763
H -0.924 4.633 0.735

Frequencies (harmonic, cm-1): 22, 46, 79, 107, 114, 192, 198, 207, 233, 273, 279, 306, 313, 336, 367, 368, 410, 422, 479, 513, 541, 727, 750, 778, 786, 836, 938, 951, 953, 960, 962, 979, 1002, 1029, 1068, 1078, 1088, 1137, 1182, 1223, 1266, 1266, 1294, 1319, 1348, 1353, 1353, 1378, 1401, 1405, 1405, 1431, 1457, 1464, 1465, 1483, 1487, 1494, 1494, 1514, 1515, 1516, 1526, 3002, 3022, 3026, 3030, 3043, 3051, 3062, 3065, 3098, 3100, 3100, 3104, 3105, 3111, 3114, 3126, 3168, 3175
Zero-point energy: 160.6 kcal/mol
Entropy at 298.15 K (vibrations below 60 cm^-1 counted as 60): 486.0 J/(mol K)
Rotational constants (GHz): 2.245, 0.366, 0.365

## N#Cc1ccccc1C(=O)C[N+](=O)[O-], C9H6N2O3

20
N#Cc1ccccc1C(=O)C[N+](=O)[O-] C9H6N2O3
N 1.463 2.701 -0.653
C 1.323 1.559 -0.521
C 1.195 0.138 -0.367
C 2.359 -0.614 -0.559
C 2.327 -1.994 -0.442
C 1.130 -2.634 -0.141
C -0.027 -1.893 0.043
C -0.018 -0.501 -0.062
C -1.340 0.173 0.173
O -2.348 -0.485 0.259
C -1.406 1.685 0.329
N -2.780 2.044 0.765
O -3.581 2.336 -0.105
O -3.002 2.003 1.964
H 3.279 -0.101 -0.799
H 3.232 -2.565 -0.587
H 1.097 -3.710 -0.049
H -0.966 -2.374 0.274
H -1.219 2.189 -0.615
H -0.718 2.042 1.090

Frequencies (harmonic, cm-1): 12, 63, 80, 110, 122, 158, 176, 212, 301, 380, 408, 440, 475, 488, 557, 579, 585, 607, 661, 711, 742, 784, 797, 871, 908, 957, 988, 1003, 1020, 1023, 1071, 1120, 1183, 1212, 1226, 1238, 1297, 1328, 1377, 1410, 1442, 1479, 1517, 1615, 1628, 1641, 1756, 2278, 3106, 3175, 3198, 3208, 3217, 3223
Zero-point energy: 87.4 kcal/mol
Entropy at 298.15 K (vibrations below 60 cm^-1 counted as 60): 457.9 J/(mol K)
Rotational constants (GHz): 1.313, 0.458, 0.360

## COC(=O)n1nnc2ccc(/C=N\c3ncc(C(N)=O)cn3)cc21, C14H11N7O3

35
COC(=O)n1nnc2ccc(/C=N\c3ncc(C(N)=O)cn3)cc21 C14H11N7O3
C 0.424 2.724 3.309
O 1.247 2.587 2.140
C 0.719 1.840 1.192
O -0.356 1.294 1.220
N 1.572 1.735 0.093
N 2.838 2.297 0.075
N 3.408 1.988 -1.023
C 2.548 1.204 -1.778
C 2.725 0.637 -3.040
C 1.673 -0.102 -3.541
C 0.474 -0.294 -2.814
C -0.562 -1.133 -3.458
N -1.482 -1.828 -2.920
C -1.592 -1.914 -1.530
N -0.760 -2.764 -0.920
C -0.829 -2.779 0.408
C -1.683 -1.945 1.121
C -1.636 -1.919 2.609
N -1.898 -0.696 3.158
O -1.400 -2.913 3.268
C -2.565 -1.183 0.366
N -2.549 -1.175 -0.965
C 0.293 0.292 -1.564
C 1.362 1.031 -1.071
H 0.983 3.371 3.973
H 0.265 1.752 3.767
H -0.529 3.172 3.044
H 3.643 0.777 -3.591
H 1.760 -0.561 -4.517
H -0.509 -1.171 -4.544
H -0.170 -3.460 0.932
H -1.695 0.127 2.613
H -1.776 -0.636 4.154
H -3.317 -0.566 0.842
H -0.626 0.211 -1.010

Frequencies (harmonic, cm-1): 18, 31, 60, 70, 75, 76, 87, 105, 126, 157, 171, 174, 183, 241, 258, 282, 290, 352, 356, 359, 393, 407, 432, 445, 481, 498, 536, 561, 572, 580, 598, 628, 635, 660, 665, 695, 724, 767, 776, 784, 799, 818, 839, 845, 854, 900, 910, 969, 978, 982, 987, 998, 1005, 1051, 1080, 1106, 1123, 1150, 1174, 1186, 1189, 1217, 1227, 1257, 1282, 1297, 1300, 1307, 1354, 1375, 1398, 1407, 1432, 1437, 1470, 1484, 1499, 1501, 1510, 1524, 1587, 1635, 1636, 1641, 1663, 1711, 1762, 1788, 3069, 3117, 3155, 3177, 3188, 3190, 3195, 3221, 3267, 3557, 3691
Zero-point energy: 159.8 kcal/mol
Entropy at 298.15 K (vibrations below 60 cm^-1 counted as 60): 611.3 J/(mol K)
Rotational constants (GHz): 0.292, 0.241, 0.147

## Nc1cccc(/N=N/[C@H]2COSC2)c1, C9H11N3OS

25
Nc1cccc(/N=N/[C@H]2COSC2)c1 C9H11N3OS
N -2.387 1.086 2.935
C -2.266 0.230 1.841
C -3.316 -0.636 1.506
C -3.232 -1.443 0.384
C -2.105 -1.404 -0.431
C -1.065 -0.548 -0.093
N 0.058 -0.574 -0.979
N 1.020 0.128 -0.615
C 2.138 0.070 -1.558
C 2.541 1.498 -1.953
O 3.617 1.905 -1.113
S 4.687 0.630 -1.082
C 3.347 -0.552 -0.830
C -1.135 0.270 1.033
H -3.001 0.754 3.659
H -1.511 1.408 3.312
H -4.200 -0.663 2.131
H -4.052 -2.105 0.141
H -2.015 -2.018 -1.314
H 1.848 -0.514 -2.432
H 1.729 2.205 -1.796
H 2.863 1.512 -2.996
H 3.625 -1.518 -1.243
H 3.121 -0.652 0.230
H -0.309 0.929 1.263

Frequencies (harmonic, cm-1): 22, 27, 57, 93, 106, 222, 246, 270, 288, 298, 315, 414, 432, 473, 505, 524, 536, 590, 636, 648, 696, 698, 748, 763, 784, 801, 891, 893, 907, 923, 964, 986, 990, 1014, 1026, 1055, 1088, 1114, 1132, 1157, 1181, 1194, 1242, 1268, 1302, 1306, 1337, 1352, 1358, 1377, 1475, 1489, 1494, 1526, 1566, 1643, 1651, 1670, 3045, 3072, 3076, 3127, 3144, 3176, 3197, 3199, 3215, 3571, 3675
Zero-point energy: 123.3 kcal/mol
Entropy at 298.15 K (vibrations below 60 cm^-1 counted as 60): 473.4 J/(mol K)
Rotational constants (GHz): 1.608, 0.246, 0.227